**Proton affinity by substituent, calculated (isolated molecules, 298.15 K, ±2 kJ/mol)**

{"substituent": "bromo", "molecule": "COC(N)C(=O)OCBr", "product": "COC([NH3+])C(=O)OCBr", "proton_affinity_kj_per_mol": 885}
{"substituent": "hydroxy", "molecule": "COC(N)C(=O)OCO", "product": "COC([NH3+])C(=O)OCO", "proton_affinity_kj_per_mol": 892}
{"substituent": "H", "molecule": "COC(=O)C(N)OC", "product": "COC(=O)C([NH3+])OC", "proton_affinity_kj_per_mol": 902}
{"substituent": "isopropyl", "molecule": "COC(N)C(=O)OCC(C)C", "product": "COC([NH3+])C(=O)OCC(C)C", "proton_affinity_kj_per_mol": 910}
{"substituent": "tert-butyl", "molecule": "COC(N)C(=O)OCC(C)(C)C", "product": "COC([NH3+])C(=O)OCC(C)(C)C", "proton_affinity_kj_per_mol": 911}